**Bonds broken and formed (calculated, isolated molecules, 298.15 K, bond dissociation enthalpies in kJ/mol, machine-learned potential, ±2 kJ/mol)**

CCC(=O)C=CC1CC1 + N -> CCN + O=CC=CC1CC1; broken C-C in CCC(=O)C=CC1CC1 347, N-H in N 449; formed C-N in CCN 356, C-H in O=CC=CC1CC1 378; ΔH 796 - 734 = 62 kJ/mol

CCC(=O)C=CCc1ccccc1 + O -> O=C(O)C=CCc1ccccc1 + CC; broken C-C in CCC(=O)C=CCc1ccccc1 349, O-H in O 496; formed C-O in O=C(O)C=CCc1ccccc1 455, C-H in CC 423; ΔH 845 - 878 = -33 kJ/mol

CCC=CC(=O)CCC#N + [H][H] -> CCC=CC(=O)CC + C#N; broken C-C in CCC=CC(=O)CCC#N 507, H-H in [H][H] 435; formed C-H in CCC=CC(=O)CC 425, C-H in C#N 528; ΔH 942 - 953 = -11 kJ/mol